# Deprotonation enthalpies (calculated, gas phase, 298.15 K, machine-learned potential, ±0.018 eV)

## O=[N+]([O-])C1CS1

ion formed,atom,deprotonation enthalpy (eV)
O=[N+]([O-])[C-]1CS1,C,15.488

## OB(O)C1CS1

ion formed,atom,deprotonation enthalpy (eV)
[O-]B(O)C1CS1,O,15.334

## OCCC1CS1

ion formed,atom,deprotonation enthalpy (eV)
[O-]CCC1CS1,O,16.015